Conformers of COC[P@](C)[C@H]1CN[C@H](Cl)C[C@@H]1[C@H](O)[C@](N)(C(C)=O)c1nnco1, computed (gas phase, atoms numbered as in the SMILES, hydrogens last, ±0.1 kcal/mol)

conformer: shape | relative energy (kcal/mol)
1: C1-O2-C3-P4 -175°; O2-C3-P4-C5 50°; C3-P4-C6-C7 -83°; C11-C12-C13-O14 -174°; C12-C13-O14-H42 167°; hydrogen bond O14-H···N21 2.03 Å | 0.00
2: C1-O2-C3-P4 -174°; O2-C3-P4-C5 54°; C3-P4-C6-C7 -88°; C11-C12-C13-O14 -81°; C12-C13-O14-H42 -83°; hydrogen bond O14-H···N16 2.24 Å; hydrogen bond N16-H···N21 2.19 Å; hydrogen bond N16-H···O19 2.18 Å | 0.67
3: C1-O2-C3-P4 180°; O2-C3-P4-C5 -72°; C3-P4-C6-C7 163°; C11-C12-C13-O14 -173°; C12-C13-O14-H42 -78°; hydrogen bond O14-H···N16 2.10 Å | 1.53
4: C1-O2-C3-P4 173°; O2-C3-P4-C5 161°; C3-P4-C6-C7 45°; C11-C12-C13-O14 158°; C12-C13-O14-H42 155°; P4 on C6 equatorial; Cl10 on C9 equatorial; C13 on C12 equatorial; hydrogen bond O14-H···O19 2.10 Å | 1.74
5: C1-O2-C3-P4 81°; O2-C3-P4-C5 -179°; C3-P4-C6-C7 55°; C11-C12-C13-O14 -64°; C12-C13-O14-H42 166°; hydrogen bond O14-H···O19 2.10 Å | 3.00